# Calculated bonds broken and formed (gas phase, 298.15 K, bond dissociation enthalpies in kcal/mol, ±0.5 kcal/mol)

C#CCS(=O)(=O)NCN + ClCl -> NCl + C#CCS(=O)(=O)NCCl
Broken: N-C in C#CCS(=O)(=O)NCN 85.7, Cl-Cl in ClCl 57.8
Formed: N-Cl in NCl 61.3, C-Cl in C#CCS(=O)(=O)NCCl 82.5
ΔH = 143.5 - 143.8 = -0.3 kcal/mol